Relaxed molecules, calculated positions (Å). Atoms in the order of the SMILES, hydrogens last

CC#CCO/C=C\S

Bonds of each atom but hydrogen, with their lengths:
C1: C2 1.458, H9 1.089, H10 1.088, H11 1.089
C2: C1 1.458, C3 1.206
C3: C2 1.206, C4 1.463
C4: C3 1.463, O5 1.423, H12 1.087, H13 1.093
O5: C4 1.423, C6 1.363
C6: O5 1.363, C7 1.333, H14 1.081
C7: C6 1.333, S8 1.750, H15 1.078
S8: C7 1.750, H16 1.337

Double bond: C6=C7
Triple bond: C2#C3

C6=C7 Z: O5 and S8 on the same side

| atom | x (Å) | y (Å) | z (Å) |
| --- | --- | --- | --- |
| C1 | 2.576 | 2.144 | -0.033 |
| C2 | 1.327 | 1.529 | 0.399 |
| C3 | 0.289 | 1.024 | 0.748 |
| C4 | -0.965 | 0.393 | 1.159 |
| O5 | -1.513 | -0.454 | 0.156 |
| C6 | -0.756 | -1.554 | -0.119 |
| C7 | -1.143 | -2.448 | -1.029 |
| S8 | -2.607 | -2.362 | -1.984 |
| H9 | 2.641 | 2.149 | -1.120 |
| H10 | 3.433 | 1.600 | 0.358 |
| H11 | 2.635 | 3.174 | 0.315 |
| H12 | -1.726 | 1.146 | 1.348 |
| H13 | -0.813 | -0.177 | 2.079 |
| H14 | 0.172 | -1.657 | 0.425 |
| H15 | -0.523 | -3.309 | -1.218 |
| H16 | -3.025 | -1.194 | -1.486 |

COc1ccc([C@H](O)/C=C/Cl)cc1

Bonds of each atom but hydrogen, with their lengths:
C1: O2 1.415, H14 1.091, H15 1.086, H16 1.090
O2: C1 1.415, C3 1.357
C3: O2 1.357, C4 1.390, C13 1.400
C4: C3 1.390, C5 1.397, H17 1.079
C5: C4 1.397, C6 1.386, H18 1.083
C6: C5 1.386, C7 1.511, C12 1.399
C7: C6 1.511, O8 1.422, C9 1.499, H19 1.098
O8: C7 1.422, H20 0.959
C9: C7 1.499, C10 1.327, H21 1.082
C10: C9 1.327, Cl11 1.728, H22 1.078
Cl11: C10 1.728
C12: C6 1.399, C13 1.380, H23 1.082
C13: C3 1.400, C12 1.380, H24 1.081

Double bond: C9=C10
Aromatic bonds: C3:C4, C3:C13, C4:C5, C5:C6, C6:C12, C12:C13

C7 [C@H]: H19, O8, C9 anticlockwise seen from C6
C9=C10 E: C7 and Cl11 on opposite sides

| atom | x (Å) | y (Å) | z (Å) |
| --- | --- | --- | --- |
| C1 | 1.542 | -2.981 | -2.692 |
| O2 | 0.852 | -1.749 | -2.786 |
| C3 | 0.483 | -1.162 | -1.620 |
| C4 | 0.716 | -1.699 | -0.359 |
| C5 | 0.279 | -1.001 | 0.770 |
| C6 | -0.372 | 0.217 | 0.659 |
| C7 | -0.847 | 0.963 | 1.884 |
| O8 | -2.246 | 1.212 | 1.838 |
| C9 | -0.141 | 2.277 | 2.028 |
| C10 | -0.774 | 3.443 | 2.038 |
| Cl11 | 0.069 | 4.944 | 2.192 |
| C12 | -0.592 | 0.746 | -0.617 |
| C13 | -0.176 | 0.067 | -1.744 |
| H14 | 0.928 | -3.740 | -2.204 |
| H15 | 1.749 | -3.286 | -3.713 |
| H16 | 2.479 | -2.866 | -2.147 |
| H17 | 1.222 | -2.644 | -0.238 |
| H18 | 0.454 | -1.427 | 1.750 |
| H19 | -0.607 | 0.351 | 2.763 |
| H20 | -2.675 | 0.395 | 1.576 |
| H21 | 0.937 | 2.237 | 2.117 |
| H22 | -1.844 | 3.541 | 1.956 |
| H23 | -1.094 | 1.699 | -0.716 |
| H24 | -0.343 | 0.464 | -2.735 |